Conformers, calculated (isolated molecules, atoms numbered as in the SMILES, hydrogens last, from a machine-learned potential, ±0.1 kcal/mol)

CC(C)(C)[C@@H](N)C(=O)NC[SiH3]:

| conformer | shape | ΔE (kcal/mol) |
| --- | --- | --- |
| 1 | C1-C2-C5-N6 -66°; C2-C5-N6-H22 -53°; C2-C5-C7-O8 78°; C5-C7-N9-C10 175°; C7-N9-C10-Si11 -100° | 0.00 |
| 2 | C1-C2-C5-N6 -64°; C2-C5-N6-H22 -170°; C2-C5-C7-O8 79°; C5-C7-N9-C10 176°; C7-N9-C10-Si11 -88° | 0.03 |
| 3 | C1-C2-C5-N6 54°; C2-C5-N6-H22 -53°; C2-C5-C7-O8 79°; C5-C7-N9-C10 177°; C7-N9-C10-Si11 128° | 0.31 |
| 4 | C1-C2-C5-N6 46°; C2-C5-N6-H22 -77°; C2-C5-C7-O8 45°; C5-C7-N9-C10 -179°; C7-N9-C10-Si11 -90°; hydrogen bond N9-H···N6 2.08 Å | 0.97 |
| 5 | C1-C2-C5-N6 46°; C2-C5-N6-H22 -73°; C2-C5-C7-O8 42°; C5-C7-N9-C10 -176°; C7-N9-C10-Si11 86° | 1.08 |

O=C(O[C@@H]1CCC[C@@H]2N[C@H](B(O)O)S[C@@H]21)c1ccccn1:

| conformer | shape | ΔE (kcal/mol) |
| --- | --- | --- |
| 1 | O1-C2-O3-C4 -1°; C2-O3-C4-C5 -81°; N9-C10-B11-O12 35°; C10-B11-O12-H32 -8°; C10-B11-O13-H33 10°; O3 on C4 equatorial; N9 on C8 equatorial; S14 on C15 axial | 0.00 |
| 2 | O1-C2-O3-C4 -2°; C2-O3-C4-C5 -83°; N9-C10-B11-O12 -147°; C10-B11-O12-H32 10°; C10-B11-O13-H33 -8°; O3 on C4 equatorial; N9 on C8 equatorial; S14 on C15 axial | 0.62 |
| 3 | O1-C2-O3-C4 1°; C2-O3-C4-C5 -160°; N9-C10-B11-O12 167°; C10-B11-O12-H32 176°; C10-B11-O13-H33 -179°; O3 on C4 equatorial; N9 on C8 equatorial; S14 on C15 axial | 6.35 |